## Reaction energies (calculated, isolated molecules, 298.15 K, ±3 kJ/mol)

reaction	type	reaction enthalpy (kJ/mol)	Gibbs energy of reaction (kJ/mol)
NC(=O)C1CC(C2CC2)CO1 + methane (C) ⇌ CC1CC(C2CC2)CO1 + formamide (NC=O)	exchange of groups with methane	40.5	30.8
CCCC(C=O)CCCl + hydrogen peroxide (OO) ⇌ CCCC(CCCl)C(=O)O + water (O)	oxidation of the C(=O)-H group with hydrogen peroxide	-370.8	-364.6
CC(C=O)C[SiH3] + methane (C) ⇌ ethane (CC) + O=CCC[SiH3]	exchange of groups with methane	14.6	10.7
C#CCC(N)C(=O)O + methane (C) ⇌ propyne (C#CC) + alanine (CC(N)C(=O)O)	exchange of groups with methane	8.7	0.8
C=CCC(C=C)OC=C + hydrogen ([H][H]) ⇌ C=COC(C=C)CCC	hydrogenation of the C=C bond	-127.1	-90.9
CO[SiH2]OC + chlorine (ClCl) ⇌ CO[SiH2]OCCl + hydrogen chloride (Cl)	chlorination of a saturated carbon	-123.9	-121.1
C=Cc1ccc(C2CC2)nc1 + chlorine (ClCl) ⇌ C=Cc1ccc(C2CC2Cl)nc1 + hydrogen chloride (Cl)	chlorination of a saturated carbon	-117.2	-115.2
O=[N+]([O-])c1ccc2cccc(C(F)(F)F)c2c1 + chlorine (ClCl) ⇌ O=[N+]([O-])c1ccc2cc(Cl)cc(C(F)(F)F)c2c1 + hydrogen chloride (Cl)	chlorination of the aromatic ring	-117.4	-115.2
C#Cc1ccc2c(CN)c[nH]c2c1 + methane (C) ⇌ acetylene (C#C) + Cc1ccc2c(CN)c[nH]c2c1	exchange of groups with methane	36.8	33.6
CS(=O)(=O)C1CCN(N)C1 + chlorine (ClCl) ⇌ CS(=O)(=O)C1CCN(N)C1Cl + hydrogen chloride (Cl)	chlorination of a saturated carbon	-132.1	-132.1
CCC(=O)NCC(C)C + water (O) ⇌ CC(C)CN + propionic acid (CCC(=O)O)	hydrolysis of the C(=O)-N bond	25.9	20.7